## Computed reaction enthalpies from bond strengths (isolated molecules, 298.15 K, bond dissociation enthalpies in kcal/mol, ±0.5 kcal/mol)

OC[SiH2]OCOc1ccccc1 + hydrogen peroxide (OO) -> water (O) + OC(O)[SiH2]OCOc1ccccc1
Broken: H-C in OC[SiH2]OCOc1ccccc1 88.1, O-O in hydrogen peroxide (OO) 50.1
Formed: H-O in water (O) 118.6, C-O in OC(O)[SiH2]OCOc1ccccc1 88.1
ΔH = 138.2 - 206.7 = -68.5 kcal/mol

CC(=O)c1cocc1C(=O)O + hydrogen fluoride (F) -> fluoromethane (CF) + O=Cc1cocc1C(=O)O
Broken: C-C in CC(=O)c1cocc1C(=O)O 89.2, F-H in hydrogen fluoride (F) 136.3
Formed: C-F in fluoromethane (CF) 110.3, C-H in O=Cc1cocc1C(=O)O 93.7
ΔH = 225.5 - 204.0 = 21.5 kcal/mol

C#Cc1cccc(NC(=O)CBr)c1 + chlorine (ClCl) -> chloroacetylene (C#CCl) + O=C(CBr)Nc1cccc(Cl)c1
Broken: C-C in C#Cc1cccc(NC(=O)CBr)c1 139.5, Cl-Cl in chlorine (ClCl) 57.8
Formed: C-Cl in chloroacetylene (C#CCl) 109.6, C-Cl in O=C(CBr)Nc1cccc(Cl)c1 96.6
ΔH = 197.3 - 206.2 = -8.9 kcal/mol

Cc1cccc(NCS)c1 + chlorine (ClCl) -> hydrogen chloride (Cl) + SCNc1cccc(CCl)c1
Broken: H-C in Cc1cccc(NCS)c1 89.9, Cl-Cl in chlorine (ClCl) 57.8
Formed: H-Cl in hydrogen chloride (Cl) 103.0, C-Cl in SCNc1cccc(CCl)c1 71.9
ΔH = 147.7 - 174.9 = -27.2 kcal/mol

C=CN1CCC(C#N)C1 + hydrogen bromide (Br) -> C=CBr + N#CC1CCNC1
Broken: C-N in C=CN1CCC(C#N)C1 94.4, Br-H in hydrogen bromide (Br) 87.2
Formed: C-Br in C=CBr 79.8, N-H in N#CC1CCNC1 92.3
ΔH = 181.6 - 172.1 = 9.5 kcal/mol